# Computed effects of one substituent (gas phase, 298.15 K, machine-learned potential, ±0.5 kcal/mol)

## Bond dissociation enthalpy

substituent,molecule,product,bond dissociation enthalpy (kcal/mol)
carbamoyl,COc1ncc(C(N)=O)cn1,COc1n[c]c(C(N)=O)cn1 + [H],103.9
tert-butyl,COc1ncc(C(C)(C)C)cn1,COc1n[c]c(C(C)(C)C)cn1 + [H],104.5
isopropyl,COc1ncc(C(C)C)cn1,COc1n[c]c(C(C)C)cn1 + [H],105.3
methoxy,COc1cnc(OC)nc1,COc1[c]nc(OC)nc1 + [H],105.3
hydroxy,COc1ncc(O)cn1,COc1n[c]c(O)cn1 + [H],105.3
cyclopropyl,COc1ncc(C2CC2)cn1,COc1n[c]c(C2CC2)cn1 + [H],106.4
methoxycarbonyl,COC(=O)c1cnc(OC)nc1,COC(=O)c1[c]nc(OC)nc1 + [H],107.5
chloro,COc1ncc(Cl)cn1,COc1n[c]c(Cl)cn1 + [H],107.7

substituent,molecule,product,bond dissociation enthalpy (kcal/mol)
isopropenyl,C=C(C)c1ccc(N(C)C)cc1,C=C(C)c1[c]cc(N(C)C)cc1 + [H],111.2
methyl,Cc1ccc(N(C)C)cc1,Cc1[c]cc(N(C)C)cc1 + [H],111.9
phenyl,CN(C)c1ccc(-c2ccccc2)cc1,CN(C)c1c[c]c(-c2ccccc2)cc1 + [H],112.0
H,CN(C)c1ccccc1,CN(C)c1c[c]ccc1 + [H],112.1
vinyl,C=Cc1ccc(N(C)C)cc1,C=Cc1[c]cc(N(C)C)cc1 + [H],112.4
mercapto,CN(C)c1ccc(S)cc1,CN(C)c1c[c]c(S)cc1 + [H],112.9
fluoro,CN(C)c1ccc(F)cc1,CN(C)c1c[c]c(F)cc1 + [H],114.6
nitro,CN(C)c1ccc([N+](=O)[O-])cc1,CN(C)c1c[c]c([N+](=O)[O-])cc1 + [H],115.1

## Hydrogenation of the C=O bond with [H][H]

substituent,molecule,product,reaction enthalpy (kcal/mol)
bromo,O=C(CBr)Cc1ccccc1,OC(CBr)Cc1ccccc1,-18.3
fluoro,O=C(CF)Cc1ccccc1,OC(CF)Cc1ccccc1,-18.0
cyano,N#CCC(=O)Cc1ccccc1,N#CCC(O)Cc1ccccc1,-17.6
mercapto,O=C(CS)Cc1ccccc1,OC(CS)Cc1ccccc1,-16.9
vinyl,C=CCC(=O)Cc1ccccc1,C=CCC(O)Cc1ccccc1,-16.2
2-furyl,O=C(Cc1ccccc1)Cc1ccco1,OC(Cc1ccccc1)Cc1ccco1,-15.9
isopropyl,CC(C)CC(=O)Cc1ccccc1,CC(C)CC(O)Cc1ccccc1,-14.5
hydroxymethyl,O=C(CCO)Cc1ccccc1,OCCC(O)Cc1ccccc1,-14.0